Conformers (calculated, gas phase, atoms numbered as in the SMILES, hydrogens last, from a machine-learned potential, ±0.004 eV)

**c1cc2c([nH]1)CC[C@@H]2/N=N/[C@H]1CCCCS1**

{"conformer": "1", "shape": "C7-C8-N9-N10 137°; N9-N10-C11-C12 120°; N10 on C11 equatorial", "relative_energy_ev": 0.000}
{"conformer": "2", "shape": "C7-C8-N9-N10 132°; N9-N10-C11-C12 121°; N10 on C11 equatorial", "relative_energy_ev": 0.017}
{"conformer": "3", "shape": "C7-C8-N9-N10 -20°; N9-N10-C11-C12 108°; N10 on C11 equatorial", "relative_energy_ev": 0.020}

**O=C(Nc1ccc(CCO)cc1)n1cnnn1**

{"conformer": "1", "shape": "O1-C2-N3-C4 1°; C2-N3-C4-C5 180°; C6-C7-C8-C9 95°; C7-C8-C9-O10 -62°; C8-C9-O10-H25 62°", "relative_energy_ev": 0.000}
{"conformer": "2", "shape": "O1-C2-N3-C4 0°; C2-N3-C4-C5 180°; C6-C7-C8-C9 90°; C7-C8-C9-O10 -180°; C8-C9-O10-H25 -179°", "relative_energy_ev": 0.040}
{"conformer": "3", "shape": "O1-C2-N3-C4 0°; C2-N3-C4-C5 -178°; C6-C7-C8-C9 98°; C7-C8-C9-O10 67°; C8-C9-O10-H25 -175°", "relative_energy_ev": 0.045}
{"conformer": "4", "shape": "O1-C2-N3-C4 1°; C2-N3-C4-C5 173°; C6-C7-C8-C9 -90°; C7-C8-C9-O10 -177°; C8-C9-O10-H25 -66°", "relative_energy_ev": 0.051}
{"conformer": "5", "shape": "O1-C2-N3-C4 1°; C2-N3-C4-C5 3°; C6-C7-C8-C9 95°; C7-C8-C9-O10 65°; C8-C9-O10-H25 74°", "relative_energy_ev": 0.072}